Bond dissociation enthalpy by substituent, computed (gas phase, 298.15 K, from a machine-learned potential, ±0.02 eV):

substituent: molecule; product; bond dissociation enthalpy (eV)
acetamido: CSC(N)C(=O)OCNC(C)=O; CS[CH]N + CC(=O)NCO[C]=O; 3.515
hydroxymethyl: CSC(N)C(=O)OCCO; CS[CH]N + O=[C]OCCO; 3.567
amino: CSC(N)C(=O)OCN; CS[CH]N + NCO[C]=O; 3.568
H: COC(=O)C(N)SC; CO[C]=O + CS[CH]N; 3.622
ethyl: CCCOC(=O)C(N)SC; CCCO[C]=O + CS[CH]N; 3.629
cyano: CSC(N)C(=O)OCC#N; CS[CH]N + N#CCO[C]=O; 3.645
hydroxy: CSC(N)C(=O)OCO; CS[CH]N + O=[C]OCO; 3.647
trifluoromethyl: CSC(N)C(=O)OCC(F)(F)F; CS[CH]N + O=[C]OCC(F)(F)F; 3.683

methylthio: CSC(O)CC=O; CSC([O])CC=O + [H]; 4.507
mercapto: O=CCC(O)S; [O]C(S)CC=O + [H]; 4.594
2-hydroxyethyl: O=CCC(O)CCO; [O]C(CC=O)CCO + [H]; 4.658
benzyl: O=CCC(O)Cc1ccccc1; [O]C(CC=O)Cc1ccccc1 + [H]; 4.683
phenoxy: O=CCC(O)Oc1ccccc1; [O]C(CC=O)Oc1ccccc1 + [H]; 4.684
ethynyl: C#CC(O)CC=O; C#CC([O])CC=O + [H]; 4.721
4-nitrophenyl: O=CCC(O)c1ccc([N+](=O)[O-])cc1; [O]C(CC=O)c1ccc([N+](=O)[O-])cc1 + [H]; 4.724
cyano: N#CC(O)CC=O; N#CC([O])CC=O + [H]; 4.754

mercapto: CC(=O)OCCCS; [CH2]OC(C)=O + [CH2]CS; 3.847
H: CCCOC(C)=O; [CH2]C + [CH2]OC(C)=O; 3.865
cyclopropyl: CC(=O)OCCCC1CC1; [CH2]OC(C)=O + [CH2]CC1CC1; 3.890
fluoromethyl: CC(=O)OCCCCF; [CH2]OC(C)=O + [CH2]CCF; 3.895
dimethylamino: CC(=O)OCCCN(C)C; [CH2]OC(C)=O + [CH2]CN(C)C; 3.896
amino: CC(=O)OCCCN; [CH2]OC(C)=O + [CH2]CN; 3.899
methoxycarbonyl: COC(=O)CCCOC(C)=O; [CH2]CC(=O)OC + [CH2]OC(C)=O; 3.919
cyano: CC(=O)OCCCC#N; [CH2]OC(C)=O + [CH2]CC#N; 3.941